## Calculated electron affinities of radicals (isolated molecules, 298.15 K, ±0.02 eV)

radical,anion,electron affinity (eV)
[NH]c1ccncc1O,[NH-]c1ccncc1O,2.019
Nc1ccncc1[O],Nc1ccncc1[O-],2.234
C=CC1=C[N]c2cc(C(C)C)ccc21,C=Cc1c[n-]c2cc(C(C)C)ccc12,2.414
[O]CNC(=O)c1cccc(C=O)c1,O=Cc1cccc(C(=O)NC[O-])c1,2.941
c1ccc2c([N]c3ccnc4c3CCC4)ccnc2c1,c1ccc2c([N-]c3ccnc4c3CCC4)ccnc2c1,2.946
O=Cc1cccc(C(=O)[N]CO)c1,O=Cc1cccc(C(=O)[N-]CO)c1,3.530